**Enthalpies of isomers, computed (isolated molecules, 298.15 K)**

**C21H37N3 (±1.4 kJ/mol)**

isomer: enthalpy above the lowest of these (kJ/mol)
- C1CC[C@H]2[C@@H](C1)CC[C@H]1CCN[C@@]12C[C@@H]1CC[C@H]2NCN[C@H]2CC1: 45.0
- C1CC[C@H]2[C@H](C1)CC[C@@H]1CCN[C@@]12CC1CC[C@H]2NCN[C@@H]2CC1: 0.0
- C1CC[C@H]2[C@H](C1)CC[C@@H]1CCN[C@@]12CC1CC[C@@H]2NCN[C@H]2CC1: 21.0
- C1CC[C@H]2[C@H](C1)CC[C@@H]1CCN[C@]12CC1CC[C@H]2NCN[C@@H]2CC1: 31.6

**C8H7N7O2 (±1.1 kJ/mol)**

- O=C(Nc1nnc[nH]1)c1nccnc1/C=N\O: 2.7
- O=C(Nc1nnc[nH]1)c1nccnc1/C=N/O: 0.0

**C9H17NO3S (±3 kJ/mol)**

- COC(=O)N1CCCCS[C@H]1CCO: 8.2
- CS(=O)(=O)[C@]12CCCC[C@@H]1OCNC2: 85.3
- CC(C)(C)[C@H]1CC(=O)N(S(C)(=O)=O)C1: 0.0
- CO[C@H]1CCCN[C@@H]2C[C@@]21S(C)(=O)=O: 203.2
- C1CSCO[C@H](OCN2CCCO2)C1: 291.7